Dissociation curves, calculated (gas phase, molecules kept rigid in the shapes that they have in contact, zero with the same shapes far apart, machine-learned potential, ±0.4 kJ/mol)

NC(=S)N[SiH3] and S, S···S

distance (Å): energy (kJ/mol)
3.59: -10.8
3.79: -17.1
3.99: -18.6
4.19: -17.8
4.39: -15.9
4.69: -12.7
4.99: -9.8
5.49: -6.2
5.99: -4.0
6.99: -1.7
7.99: -0.9
9.99: -0.3

C#N and CC(C)C, C···C

3.31: -2.8
3.51: -5.1
3.71: -5.6
3.91: -5.3
4.11: -4.7
4.41: -3.6
4.71: -2.7
5.21: -1.6
5.71: -1.0
6.71: -0.4
7.71: -0.2
9.71: -0.1

O[C@@H](Cl)C1CC1 and CF, Cl···C

3.24: -10.8
3.44: -23.3
3.64: -26.2
3.84: -24.6
4.04: -21.5
4.34: -16.4
4.64: -12.2
5.14: -7.4
5.64: -4.6
6.64: -2.1
7.64: -1.0
9.64: -0.4

OCCC=S and N#Cc1ccccc1, H···N

1.62: -11.3
1.82: -24.5
2.02: -27.4
2.22: -26.0
2.42: -23.0
2.72: -18.2
3.02: -14.2
3.52: -9.6
4.02: -6.7
5.02: -3.6
6.02: -2.3
8.02: -1.2

FCCl and c1ccoc1, C···C

3.00: -6.1
3.20: -12.5
3.40: -13.9
3.60: -13.2
3.80: -11.6
4.10: -9.0
4.40: -6.8
4.90: -4.3
5.40: -2.8
6.40: -1.3
7.40: -0.7
9.40: -0.3

CC[C@@H](Br)SC and F, S···H

1.79: -10.0
1.99: -26.8
2.19: -30.4
2.39: -28.4
2.59: -24.4
2.89: -17.9
3.19: -12.6
3.69: -6.8
4.19: -3.6
5.19: -1.1
6.19: -0.2
8.19: 0.1